Torsional energies of FCC1CCCCC1 (calculated, gas phase, the rest relaxed at each angle, atoms numbered as in the SMILES, hydrogens last, ±0.1 kcal/mol)

{"f1_c2_c3_c4_angle_degrees": 0, "relative_energy_kcal_per_mol": 4.7}
{"f1_c2_c3_c4_angle_degrees": 15, "relative_energy_kcal_per_mol": 3.8}
{"f1_c2_c3_c4_angle_degrees": 30, "relative_energy_kcal_per_mol": 2.1}
{"f1_c2_c3_c4_angle_degrees": 45, "relative_energy_kcal_per_mol": 0.6}
{"f1_c2_c3_c4_angle_degrees": 60, "relative_energy_kcal_per_mol": 0.0}
{"f1_c2_c3_c4_angle_degrees": 75, "relative_energy_kcal_per_mol": 0.5}
{"f1_c2_c3_c4_angle_degrees": 90, "relative_energy_kcal_per_mol": 1.8}
{"f1_c2_c3_c4_angle_degrees": 105, "relative_energy_kcal_per_mol": 3.1}
{"f1_c2_c3_c4_angle_degrees": 120, "relative_energy_kcal_per_mol": 3.5}
{"f1_c2_c3_c4_angle_degrees": 135, "relative_energy_kcal_per_mol": 2.8}
{"f1_c2_c3_c4_angle_degrees": 150, "relative_energy_kcal_per_mol": 1.4}
{"f1_c2_c3_c4_angle_degrees": 165, "relative_energy_kcal_per_mol": 0.3}
{"f1_c2_c3_c4_angle_degrees": 180, "relative_energy_kcal_per_mol": 0.0}
{"f1_c2_c3_c4_angle_degrees": 195, "relative_energy_kcal_per_mol": 0.3}
{"f1_c2_c3_c4_angle_degrees": 210, "relative_energy_kcal_per_mol": 1.4}
{"f1_c2_c3_c4_angle_degrees": 225, "relative_energy_kcal_per_mol": 2.8}
{"f1_c2_c3_c4_angle_degrees": 240, "relative_energy_kcal_per_mol": 3.5}
{"f1_c2_c3_c4_angle_degrees": 255, "relative_energy_kcal_per_mol": 3.1}
{"f1_c2_c3_c4_angle_degrees": 270, "relative_energy_kcal_per_mol": 1.8}
{"f1_c2_c3_c4_angle_degrees": 285, "relative_energy_kcal_per_mol": 0.5}
{"f1_c2_c3_c4_angle_degrees": 300, "relative_energy_kcal_per_mol": 0.0}
{"f1_c2_c3_c4_angle_degrees": 315, "relative_energy_kcal_per_mol": 0.6}
{"f1_c2_c3_c4_angle_degrees": 330, "relative_energy_kcal_per_mol": 2.1}
{"f1_c2_c3_c4_angle_degrees": 345, "relative_energy_kcal_per_mol": 3.8}